Calculated isomers (gas phase, 298.15 K):

C12H15NS (±0.03 eV)

isomer                         enthalpy above the lowest of these (eV)
C=CC/C=C\N[C@@H](C=C)c1cccs1   2.405
C=C[C@@H](C)S/C=C/c1ccc(N)cc1  1.134
CSc1ccc2c(C(C)C)c[nH]c2c1      0.000
C=C[C@@H](N)S/C=C/Cc1ccccc1    1.469

C9H9ClO2 (±0.01 eV)

isomer                       enthalpy above the lowest of these (eV)
ClC[C@@H]1O[C@@H]1Oc1ccccc1  0.000
ClC[C@@H]1O[C@H]1Oc1ccccc1   0.015

C12H14N4 (±0.03 eV)

isomer                    enthalpy above the lowest of these (eV)
CN(c1ccc(NN)cc1)c1ccccn1  0.000
Nc1cccc(CCCc2ccnnn2)c1    0.290

C10H12N6O4 (±0.013 eV)

isomer                                              enthalpy above the lowest of these (eV)
N#CN1C[C@@H](CC(=O)c2nnon2)C[C@@H](O)[C@@H]1/C=N\O  0.064
N#CN1C[C@@H](CC(=O)c2nnon2)C[C@H](O)[C@@H]1/C=N/O   0.014
N#CN1C[C@@H](CC(=O)c2nnon2)C[C@@H](O)[C@H]1/C=N\O   0.121
N#CN1C[C@@H](CC(=O)c2nnon2)C[C@@H](O)[C@H]1/C=N/O   0.000

C12H12ClNO3 (±0.012 eV)

isomer                                    enthalpy above the lowest of these (eV)
O=C1NC(=O)[C@@H](c2ccc(Cl)cc2)[C@H]1CCO   0.065
O=C1NC(=O)[C@@H](c2ccc(Cl)cc2)[C@@H]1CCO  0.000

C12H12O4 (±0.03 eV)

isomer                            enthalpy above the lowest of these (eV)
COC(=O)CC(=O)c1cccc(C(C)=O)c1     0.000
CC(=O)O/C=C\[C@@H](C=O)Oc1ccccc1  1.345